Calculated effects of one substituent (isolated molecules, 298.15 K, from a machine-learned potential, ±0.5 kcal/mol)

Addition of bromine to the C=C bond with BrBr:

substituent,molecule,product,reaction enthalpy (kcal/mol)
trimethylsilyl,C[Si](C)(C)C1C=C1C(F)F,C[Si](C)(C)C1C(Br)C1(Br)C(F)F,-52.8
2-oxopropyl,CC(=O)CC1C=C1C(F)F,CC(=O)CC1C(Br)C1(Br)C(F)F,-49.1
trifluoromethyl,FC(F)C1=CC1C(F)(F)F,FC(F)C1(Br)C(Br)C1C(F)(F)F,-42.1
chloromethyl,FC(F)C1=CC1CCl,FC(F)C1(Br)C(Br)C1CCl,-47.5
cyanomethyl,N#CCC1C=C1C(F)F,N#CCC1C(Br)C1(Br)C(F)F,-47.4

Bond dissociation enthalpy:

substituent,molecule,product,bond dissociation enthalpy (kcal/mol)
amino,CC(=O)CC(C)CN,[CH2]C(C)=O + C[CH]CN,84.7
ethynyl,C#CCC(C)CC(C)=O,C#CC[CH]C + [CH2]C(C)=O,84.7
isopropyl,CC(=O)CC(C)CC(C)C,[CH2]C(C)=O + C[CH]CC(C)C,82.1
methylthio,CSCC(C)CC(C)=O,C[CH]CSC + [CH2]C(C)=O,83.2
aminomethyl,CC(=O)CC(C)CCN,[CH2]C(C)=O + C[CH]CCN,83.2

Deprotonation enthalpy:

substituent,molecule,product,deprotonation enthalpy (kcal/mol)
carboxymethyl,CC(=O)CC(O)CC(=O)O,CC(=O)[CH-]C(O)CC(=O)O,341.2
cyclopropyl,CC(=O)CC(O)C1CC1,CC(=O)[CH-]C(O)C1CC1,356.8
allyl,C=CCC(O)CC(C)=O,C=CCC(O)[CH-]C(C)=O,355.4
cyanomethyl,CC(=O)CC(O)CC#N,CC(=O)[CH-]C(O)CC#N,347.2
2-thienyl,CC(=O)CC(O)c1cccs1,CC(=O)[CH-]C(O)c1cccs1,352.0